**Conformers of C#C[C@H]1[C@H](OC)C[C@H](C(F)(F)F)[C@@H](Cl)[C@]1(F)Br, calculated (gas phase, atoms numbered as in the SMILES, hydrogens last, ±0.004 eV)**

conformer	shape	energy above the lowest (eV)
1	C3-C4-O5-C6 150°; C7-C8-C9-F10 164°; C2 on C3 equatorial; O5 on C4 equatorial; C9 on C8 equatorial; Cl14 on C13 equatorial; F16 on C15 axial; Br17 on C15 equatorial	0.000
2	C3-C4-O5-C6 -54°; C7-C8-C9-F10 -74°; C2 on C3 equatorial; O5 on C4 equatorial; C9 on C8 equatorial; Cl14 on C13 equatorial; F16 on C15 axial; Br17 on C15 equatorial	0.078
3	C3-C4-O5-C6 163°; C7-C8-C9-F10 167°	0.135
4	C3-C4-O5-C6 81°; C7-C8-C9-F10 163°	0.167
5	C3-C4-O5-C6 67°; C7-C8-C9-F10 167°	0.190